Bond lengths and angles of NC(=O)[C@H]1CCC[C@H]1/C=N\O (computed, isolated molecules, atoms numbered as in the SMILES, hydrogens last):

| bond | length (Å) |
| --- | --- |
| N1-C2 | 1.362 |
| C2=O3 | 1.218 |
| C2-C4 | 1.520 |
| C4-C5 | 1.544 |
| C5-C6 | 1.533 |
| C6-C7 | 1.523 |
| C7-C8 | 1.526 |
| C8-C9 | 1.495 |
| C9=N10 | 1.276 |
| N10-O11 | 1.416 |
| C8-C4 | 1.565 |

| angle | value (degrees) |
| --- | --- |
| N1-C2-O3 | 122.6 |
| N1-C2-C4 | 114.7 |
| O3-C2-C4 | 122.7 |
| C2-C4-C5 | 111.6 |
| C2-C4-C8 | 110.4 |
| C5-C4-C8 | 104.8 |
| C4-C5-C6 | 106.3 |
| C5-C6-C7 | 103.2 |
| C6-C7-C8 | 102.4 |
| C7-C8-C9 | 113.8 |
| C7-C8-C4 | 104.1 |
| C9-C8-C4 | 115.8 |
| C8-C9-N10 | 126.6 |
| C9-N10-O11 | 110.6 |